# Proton affinities (calculated, isolated molecules, 298.15 K, ±2 kJ/mol)

## CC(=O)Nc1ccc(C(C)(C)C)cc1

ion formed: atom; proton affinity (kJ/mol)
CC(=[OH+])Nc1ccc(C(C)(C)C)cc1: O; 911

## CC(=O)Nc1ccc(C(C)=O)cc1

CC(=O)Nc1ccc(C(C)=[OH+])cc1: O; 893
CC(=O)c1ccc(NC(C)=[OH+])cc1: O; 871

## CC(=O)Nc1ccc(C2CC2)cc1

CC(=[OH+])Nc1ccc(C2CC2)cc1: O; 900

## CC(=O)Nc1ccc(CN)cc1

CC(=O)Nc1ccc(C[NH3+])cc1: N; 933
CC(=[OH+])Nc1ccc(CN)cc1: O; 911

## CC(=O)Nc1ccc(Cl)cc1

CC(=[OH+])Nc1ccc(Cl)cc1: O; 878

## CC(=O)Nc1ccc(N)cc1

CC(=[OH+])Nc1ccc(N)cc1: O; 914
CC(=O)Nc1ccc([NH3+])cc1: N; 894